# Enthalpies of isomers, calculated (gas phase, 298.15 K)

## C11H11NO5 (±0.3 kcal/mol)

| isomer | ΔH relative to the lowest isomer listed (kcal/mol) |
| --- | --- |
| O=C(/C=C/[C@@H](O)c1ccc([N+](=O)[O-])cc1)CO | 0.0 |
| O=C(/C=C\[C@@H](O)c1ccc([N+](=O)[O-])cc1)CO | 0.2 |

## C14H11NS (±0.7 kcal/mol)

| isomer | ΔH relative to the lowest isomer listed (kcal/mol) |
| --- | --- |
| Sc1cc2cccc(-c3ccccc3)c2[nH]1 | 0.0 |
| C#C[C@@H](C=C)S/C=C/c1ccc(C#N)cc1 | 81.4 |

## C14H15N (±0.2 kcal/mol)

| isomer | ΔH relative to the lowest isomer listed (kcal/mol) |
| --- | --- |
| C=C[C@@H](C#N)C[C@@H](C=C)c1ccccc1 | 0.0 |
| C=C[C@@H](C#N)C[C@H](C=C)c1ccccc1 | 0.7 |

## C12H11NS (±0.2 kcal/mol)

| isomer | ΔH relative to the lowest isomer listed (kcal/mol) |
| --- | --- |
| C(=N\Cc1ccccc1)/c1cccs1 | 0.0 |
| C(=N/Cc1ccccc1)/c1cccs1 | 5.0 |

## C6H10FN3S (±0.5 kcal/mol)

| isomer | ΔH relative to the lowest isomer listed (kcal/mol) |
| --- | --- |
| CCNc1nc(NC)c(F)s1 | 2.7 |
| CC(C)CSc1nnc(F)[nH]1 | 0.0 |

## C10H21N3 (±0.2 kcal/mol)

| isomer | ΔH relative to the lowest isomer listed (kcal/mol) |
| --- | --- |
| NN[C@@H]1CC[C@H]2CNCCCC[C@@H]21 | 0.7 |
| NN[C@@H]1CC[C@@H]2CNCCCC[C@@H]21 | 2.6 |
| NN[C@@H]1CC[C@H]2CNCCCC[C@H]21 | 2.1 |
| NN[C@@H]1CC[C@@H]2CNCCCC[C@H]21 | 0.0 |